## Conformers (calculated, gas phase, atoms numbered as in the SMILES, hydrogens last, ±0.4 kJ/mol)

### OCN1CC[C@H]2CS[C@H](CCc3cnnc4nnoc34)S[C@@H]2CC1

| conformer | shape | ΔE (kJ/mol) |
| --- | --- | --- |
| 1 | H25-O1-C2-N3 55°; O1-C2-N3-C4 -165°; S8-C9-C10-C11 176°; C9-C10-C11-C12 -56°; C10-C11-C12-C13 109°; C5 on C6 equatorial; C10 on C9 equatorial; C23 on C22 equatorial | 0.00 |
| 2 | H25-O1-C2-N3 178°; O1-C2-N3-C4 66°; S8-C9-C10-C11 177°; C9-C10-C11-C12 -55°; C10-C11-C12-C13 111°; C5 on C6 equatorial; C10 on C9 equatorial; C23 on C22 equatorial | 0.03 |
| 3 | H25-O1-C2-N3 76°; O1-C2-N3-C4 62°; S8-C9-C10-C11 178°; C9-C10-C11-C12 -55°; C10-C11-C12-C13 -60°; C5 on C6 equatorial; C10 on C9 equatorial; C23 on C22 equatorial | 2.78 |
| 4 | H25-O1-C2-N3 -77°; O1-C2-N3-C4 69°; S8-C9-C10-C11 62°; C9-C10-C11-C12 176°; C10-C11-C12-C13 107°; C5 on C6 equatorial; C10 on C9 equatorial; C23 on C22 equatorial | 3.77 |
| 5 | H25-O1-C2-N3 53°; O1-C2-N3-C4 -165°; S8-C9-C10-C11 159°; C9-C10-C11-C12 68°; C10-C11-C12-C13 -119°; C5 on C6 equatorial; C10 on C9 equatorial; C23 on C22 equatorial | 5.91 |

### OCN1CC[C@H]2CS[C@@H](CCc3cnnc4nnoc34)S[C@@H]2CC1

| conformer | shape | ΔE (kJ/mol) |
| --- | --- | --- |
| 1 | H25-O1-C2-N3 54°; O1-C2-N3-C4 -168°; S8-C9-C10-C11 -176°; C9-C10-C11-C12 52°; C10-C11-C12-C13 -114° | 0.00 |
| 2 | H25-O1-C2-N3 177°; O1-C2-N3-C4 63°; S8-C9-C10-C11 -177°; C9-C10-C11-C12 51°; C10-C11-C12-C13 -115° | 2.05 |
| 3 | H25-O1-C2-N3 -166°; O1-C2-N3-C4 -65°; S8-C9-C10-C11 -178°; C9-C10-C11-C12 -82°; C10-C11-C12-C13 -56°; C5 on C6 equatorial; C10 on C9 axial; C23 on C22 equatorial | 2.25 |
| 4 | H25-O1-C2-N3 -180°; O1-C2-N3-C4 -67°; S8-C9-C10-C11 -176°; C9-C10-C11-C12 58°; C10-C11-C12-C13 -108°; C5 on C6 equatorial; C10 on C9 axial; C23 on C22 equatorial | 4.06 |
| 5 | H25-O1-C2-N3 -54°; O1-C2-N3-C4 165°; S8-C9-C10-C11 -60°; C9-C10-C11-C12 179°; C10-C11-C12-C13 3°; C5 on C6 equatorial; C10 on C9 axial; C23 on C22 equatorial | 8.86 |

### OCN1CC[C@H]2N[C@H](NO)CCNC[C@H]2[C@H]2SC[C@@H]21

| conformer | shape | ΔE (kJ/mol) |
| --- | --- | --- |
| 1 | H20-O1-C2-N3 50°; O1-C2-N3-C4 69°; N7-C8-N9-O10 47°; C8-N9-O10-H31 125°; hydrogen bond N13-H···N7 2.18 Å | 0.00 |
| 2 | H20-O1-C2-N3 -53°; O1-C2-N3-C4 165°; N7-C8-N9-O10 51°; C8-N9-O10-H31 126° | 10.75 |
| 3 | H20-O1-C2-N3 165°; O1-C2-N3-C4 159°; N7-C8-N9-O10 49°; C8-N9-O10-H31 -33°; hydrogen bond N7-H···N13 2.28 Å; hydrogen bond O10-H···N7 2.03 Å | 13.39 |
| 4 | H20-O1-C2-N3 50°; O1-C2-N3-C4 70°; N7-C8-N9-O10 170°; C8-N9-O10-H31 123° | 13.58 |

### OCN1CCC[C@H]1/C=N\O

| conformer | shape | ΔE (kJ/mol) |
| --- | --- | --- |
| 1 | H11-O1-C2-N3 80°; O1-C2-N3-C4 63°; C6-C7-C8-N9 -146°; C8-N9-O10-H22 178°; hydrogen bond O1-H···O10 2.11 Å | 0.00 |
| 2 | H11-O1-C2-N3 -76°; O1-C2-N3-C4 64°; C6-C7-C8-N9 -71°; C8-N9-O10-H22 -179° | 10.89 |
| 3 | H11-O1-C2-N3 -52°; O1-C2-N3-C4 -69°; C6-C7-C8-N9 -89°; C8-N9-O10-H22 -178° | 13.05 |
| 4 | H11-O1-C2-N3 159°; O1-C2-N3-C4 62°; C6-C7-C8-N9 75°; C8-N9-O10-H22 13°; hydrogen bond O10-H···N3 1.83 Å | 18.79 |

### OCN1CCC[C@H]2SC[C@H]3CCCC[C@H]3[C@@H]21

| conformer | shape | ΔE (kJ/mol) |
| --- | --- | --- |
| 1 | H17-O1-C2-N3 -46°; O1-C2-N3-C4 -71° | 0.00 |
| 2 | H17-O1-C2-N3 -174°; O1-C2-N3-C4 68° | 0.55 |
| 3 | H17-O1-C2-N3 49°; O1-C2-N3-C4 -132° | 7.40 |
| 4 | H17-O1-C2-N3 74°; O1-C2-N3-C4 -66° | 18.06 |
| 5 | H17-O1-C2-N3 -170°; O1-C2-N3-C4 -68° | 21.27 |

### OCN1CCC[C@H]2SC[C@H]3CCCC[C@@H]3[C@H]21

| conformer | shape | ΔE (kJ/mol) |
| --- | --- | --- |
| 1 | H17-O1-C2-N3 -48°; O1-C2-N3-C4 -74°; C2 on N3 axial; S8 on C7 equatorial; C15 on C16 axial; C6 on C7 axial; C11 on C10 equatorial; C14 on C15 equatorial; N3 on C16 equatorial; C9 on C10 equatorial; C16 on C15 equatorial | 0.00 |
| 2 | H17-O1-C2-N3 178°; O1-C2-N3-C4 70°; C2 on N3 axial; S8 on C7 equatorial; C15 on C16 axial; C6 on C7 axial; C11 on C10 equatorial; C14 on C15 equatorial; N3 on C16 equatorial; C9 on C10 equatorial; C16 on C15 equatorial | 0.34 |
| 3 | H17-O1-C2-N3 88°; O1-C2-N3-C4 70°; C2 on N3 axial; S8 on C7 equatorial; C15 on C16 axial; C6 on C7 axial; C11 on C10 equatorial; C14 on C15 equatorial; N3 on C16 equatorial; C9 on C10 equatorial; C16 on C15 equatorial | 1.05 |
| 4 | H17-O1-C2-N3 154°; O1-C2-N3-C4 -74°; C2 on N3 axial; S8 on C7 equatorial; C15 on C16 axial; C6 on C7 axial; C11 on C10 equatorial; C14 on C15 equatorial; N3 on C16 equatorial; C9 on C10 equatorial; C16 on C15 equatorial | 13.20 |
| 5 | H17-O1-C2-N3 76°; O1-C2-N3-C4 59° | 23.90 |